Calculated bond strengths (isolated molecules, 298.15 K, some bonds left out, ±0.03 eV)

**CC(=O)Nc1cc(C=NC2CCCC2)cc(S)c1[N+](=O)[O-]**

bond: radicals formed; bond dissociation enthalpy (eV)
- C-C: methyl radical, [CH3] + O=[C]Nc1cc(C=NC2CCCC2)cc(S)c1[N+](=O)[O-]; 3.878
- C-N: acetyl radical, C[C]=O + [NH]c1cc(C=NC2CCCC2)cc(S)c1[N+](=O)[O-]; 3.723
- C-N: CC([NH])=O + O=[N+]([O-])c1[c]cc(C=NC2CCCC2)cc1S; 4.845
- C-C: CC(=O)Nc1c[c]cc(S)c1[N+](=O)[O-] + [CH]=NC1CCCC1; 4.644
- C-N: CC(=O)Nc1cc(C=[N])cc(S)c1[N+](=O)[O-] + [CH]1CCCC1; 3.338
- C-S: CC(=O)Nc1cc(C=NC2CCCC2)c[c]c1[N+](=O)[O-] + sulfanyl radical, [SH]; 3.733
- C-H: [CH2]C(=O)Nc1cc(C=NC2CCCC2)cc(S)c1[N+](=O)[O-] + hydrogen atom, [H]; 4.243
- N-H: CC(=O)[N]c1cc(C=NC2CCCC2)cc(S)c1[N+](=O)[O-] + hydrogen atom, [H]; 4.375
- C-H: CC(=O)Nc1[c]c(C=NC2CCCC2)cc(S)c1[N+](=O)[O-] + hydrogen atom, [H]; 4.908
- C-H: CC(=O)Nc1cc([C]=NC2CCCC2)cc(S)c1[N+](=O)[O-] + hydrogen atom, [H]; 4.314
- C-H: CC(=O)Nc1cc(C=N[C]2CCCC2)cc(S)c1[N+](=O)[O-] + hydrogen atom, [H]; 3.360
- C-H: CC(=O)Nc1cc(C=NC2[CH]CCC2)cc(S)c1[N+](=O)[O-] + hydrogen atom, [H]; 4.220
- C-H: CC(=O)Nc1cc(C=NC2C[CH]CC2)cc(S)c1[N+](=O)[O-] + hydrogen atom, [H]; 4.177
- C-H: CC(=O)Nc1cc(C=NC2CCCC2)[c]c(S)c1[N+](=O)[O-] + hydrogen atom, [H]; 4.995
- S-H: CC(=O)Nc1cc(C=NC2CCCC2)cc([S])c1[N+](=O)[O-] + hydrogen atom, [H]; 3.626

**CC(=O)Nc1cc(Cl)cc(Br)n1**

- C-C: methyl radical, [CH3] + O=[C]Nc1cc(Cl)cc(Br)n1; 3.882
- C-N: acetyl radical, C[C]=O + [NH]c1cc(Cl)cc(Br)n1; 3.814
- C-N: CC([NH])=O + Clc1c[c]nc(Br)c1; 4.862
- C-Cl: CC(=O)Nc1c[c]cc(Br)n1 + chlorine atom, [Cl]; 4.161
- C-Br: CC(=O)Nc1cc(Cl)c[c]n1 + bromine atom, [Br]; 3.373
- C-H: [CH2]C(=O)Nc1cc(Cl)cc(Br)n1 + hydrogen atom, [H]; 4.249
- N-H: CC(=O)[N]c1cc(Cl)cc(Br)n1 + hydrogen atom, [H]; 4.583
- C-H: CC(=O)Nc1[c]c(Cl)cc(Br)n1 + hydrogen atom, [H]; 5.040
- C-H: CC(=O)Nc1cc(Cl)[c]c(Br)n1 + hydrogen atom, [H]; 5.078

**CC(=O)Nc1cc(F)ccc1C(=O)O**

- C-C: methyl radical, [CH3] + O=[C]Nc1cc(F)ccc1C(=O)O; 3.870
- C-N: acetyl radical, C[C]=O + [NH]c1cc(F)ccc1C(=O)O; 3.745
- C-N: CC([NH])=O + O=C(O)c1[c]cc(F)cc1; 4.972
- C-F: CC(=O)Nc1c[c]ccc1C(=O)O + fluorine atom, [F]; 5.502
- C-C: CC(=O)Nc1[c]ccc(F)c1 + O=[C]O; 4.846
- C-O: CC(=O)Nc1cc(F)ccc1[C]=O + hydroxyl radical, [OH]; 4.753
- C-H: [CH2]C(=O)Nc1cc(F)ccc1C(=O)O + hydrogen atom, [H]; 4.241
- N-H: CC(=O)[N]c1cc(F)ccc1C(=O)O + hydrogen atom, [H]; 4.576
- C-H: CC(=O)Nc1[c]c(F)ccc1C(=O)O + hydrogen atom, [H]; 4.986
- C-H: CC(=O)Nc1cc(F)[c]cc1C(=O)O + hydrogen atom, [H]; 5.044
- C-H: CC(=O)Nc1cc(F)c[c]c1C(=O)O + hydrogen atom, [H]; 4.931
- O-H: CC(=O)Nc1cc(F)ccc1C([O])=O + hydrogen atom, [H]; 4.838

**CC(=O)Nc1cc(N)c2cnc(N)c(C)c2c1**

- C-C: methyl radical, [CH3] + Cc1c(N)ncc2c(N)cc(N[C]=O)cc12; 3.803
- C-N: acetyl radical, C[C]=O + Cc1c(N)ncc2c(N)cc([NH])cc12; 3.565
- C-N: CC([NH])=O + Cc1c(N)ncc2c(N)c[c]cc12; 4.781
- C-N: CC(=O)Nc1c[c]c2cnc(N)c(C)c2c1 + amino radical, [NH2]; 4.519
- C-N: CC(=O)Nc1cc(N)c2cn[c]c(C)c2c1 + amino radical, [NH2]; 4.517
- C-C: CC(=O)Nc1cc(N)c2cnc(N)[c]c2c1 + methyl radical, [CH3]; 4.495
- C-H: [CH2]C(=O)Nc1cc(N)c2cnc(N)c(C)c2c1 + hydrogen atom, [H]; 4.238
- N-H: CC(=O)[N]c1cc(N)c2cnc(N)c(C)c2c1 + hydrogen atom, [H]; 4.104
- C-H: CC(=O)Nc1[c]c(N)c2cnc(N)c(C)c2c1 + hydrogen atom, [H]; 4.944
- N-H: CC(=O)Nc1cc([NH])c2cnc(N)c(C)c2c1 + hydrogen atom, [H]; 3.829
- C-H: CC(=O)Nc1cc(N)c2[c]nc(N)c(C)c2c1 + hydrogen atom, [H]; 4.512
- N-H: CC(=O)Nc1cc(N)c2cnc([NH])c(C)c2c1 + hydrogen atom, [H]; 3.892
- C-H: [CH2]c1c(N)ncc2c(N)cc(NC(C)=O)cc12 + hydrogen atom, [H]; 3.746
- C-H: CC(=O)Nc1[c]c2c(C)c(N)ncc2c(N)c1 + hydrogen atom, [H]; 4.889

**CC(=O)Nc1cc(OC(=O)c2ccccn2)ccn1**

- C-C: methyl radical, [CH3] + O=[C]Nc1cc(OC(=O)c2ccccn2)ccn1; 3.846
- C-N: acetyl radical, C[C]=O + [NH]c1cc(OC(=O)c2ccccn2)ccn1; 3.800
- C-N: CC([NH])=O + O=C(Oc1c[c]ncc1)c1ccccn1; 4.820
- C-O: CC(=O)Nc1c[c]ccn1 + [O]C(=O)c1ccccn1; 4.341
- C-O: CC(=O)Nc1cc([O])ccn1 + O=[C]c1ccccn1; 3.583
- C-C: CC(=O)Nc1cc(O[C]=O)ccn1 + [c]1ccccn1; 4.280
- C-H: [CH2]C(=O)Nc1cc(OC(=O)c2ccccn2)ccn1 + hydrogen atom, [H]; 4.249
- N-H: CC(=O)[N]c1cc(OC(=O)c2ccccn2)ccn1 + hydrogen atom, [H]; 4.543
- C-H: CC(=O)Nc1[c]c(OC(=O)c2ccccn2)ccn1 + hydrogen atom, [H]; 5.005
- C-H: CC(=O)Nc1cc(OC(=O)c2[c]cccn2)ccn1 + hydrogen atom, [H]; 4.978
- C-H: CC(=O)Nc1cc(OC(=O)c2c[c]ccn2)ccn1 + hydrogen atom, [H]; 4.877
- C-H: CC(=O)Nc1cc(OC(=O)c2cc[c]cn2)ccn1 + hydrogen atom, [H]; 4.923
- C-H: CC(=O)Nc1cc(OC(=O)c2ccc[c]n2)ccn1 + hydrogen atom, [H]; 4.669
- C-H: CC(=O)Nc1cc(OC(=O)c2ccccn2)[c]cn1 + hydrogen atom, [H]; 4.980
- C-H: CC(=O)Nc1cc(OC(=O)c2ccccn2)c[c]n1 + hydrogen atom, [H]; 4.699

**CC(=O)Nc1ccc(C(C)(C)C)cc1N=CC1CCCC1**

- C-C: methyl radical, [CH3] + CC(C)(C)c1ccc(N[C]=O)c(N=CC2CCCC2)c1; 3.810
- C-N: acetyl radical, C[C]=O + CC(C)(C)c1ccc([NH])c(N=CC2CCCC2)c1; 3.611
- C-N: CC([NH])=O + CC(C)(C)c1cc[c]c(N=CC2CCCC2)c1; 4.905
- C-C: CC(=O)Nc1cc[c]cc1N=CC1CCCC1 + tert-butyl radical, C[C](C)C; 4.284
- C-C: C[C](C)c1ccc(NC(C)=O)c(N=CC2CCCC2)c1 + methyl radical, [CH3]; 3.272
- C-N: CC(=O)Nc1[c]cc(C(C)(C)C)cc1 + [N]=CC1CCCC1; 4.076
- C-C: [CH]=Nc1cc(C(C)(C)C)ccc1NC(C)=O + [CH]1CCCC1; 3.856
- C-H: [CH2]C(=O)Nc1ccc(C(C)(C)C)cc1N=CC1CCCC1 + hydrogen atom, [H]; 4.237
- N-H: CC(=O)[N]c1ccc(C(C)(C)C)cc1N=CC1CCCC1 + hydrogen atom, [H]; 4.190
- C-H: CC(=O)Nc1[c]cc(C(C)(C)C)cc1N=CC1CCCC1 + hydrogen atom, [H]; 4.919
- C-H: CC(=O)Nc1c[c]c(C(C)(C)C)cc1N=CC1CCCC1 + hydrogen atom, [H]; 4.839
- C-H: [CH2]C(C)(C)c1ccc(NC(C)=O)c(N=CC2CCCC2)c1 + hydrogen atom, [H]; 4.427
- C-H: CC(=O)Nc1ccc(C(C)(C)C)[c]c1N=CC1CCCC1 + hydrogen atom, [H]; 4.809
- C-H: CC(=O)Nc1ccc(C(C)(C)C)cc1N=[C]C1CCCC1 + hydrogen atom, [H]; 4.237
- C-H: CC(=O)Nc1ccc(C(C)(C)C)cc1N=C[C]1CCCC1 + hydrogen atom, [H]; 3.410
- C-H: CC(=O)Nc1ccc(C(C)(C)C)cc1N=CC1[CH]CCC1 + hydrogen atom, [H]; 4.183
- C-H: CC(=O)Nc1ccc(C(C)(C)C)cc1N=CC1C[CH]CC1 + hydrogen atom, [H]; 4.176

**CC(=O)Nc1ccc(CN)c(C(N)=O)c1**

- C-C: methyl radical, [CH3] + NCc1ccc(N[C]=O)cc1C(N)=O; 3.824
- C-N: acetyl radical, C[C]=O + [NH]c1ccc(CN)c(C(N)=O)c1; 3.653
- C-N: CC([NH])=O + NCc1cc[c]cc1C(N)=O; 4.811
- C-C: CC(=O)Nc1cc[c]c(C(N)=O)c1 + [CH2]N; 4.187
- C-N: [CH2]c1ccc(NC(C)=O)cc1C(N)=O + amino radical, [NH2]; 3.328
- C-C: CC(=O)Nc1c[c]c(CN)cc1 + N[C]=O; 4.489
- C-N: CC(=O)Nc1ccc(CN)c([C]=O)c1 + amino radical, [NH2]; 4.381
- C-H: [CH2]C(=O)Nc1ccc(CN)c(C(N)=O)c1 + hydrogen atom, [H]; 4.244
- N-H: CC(=O)[N]c1ccc(CN)c(C(N)=O)c1 + hydrogen atom, [H]; 4.248
- C-H: CC(=O)Nc1[c]cc(CN)c(C(N)=O)c1 + hydrogen atom, [H]; 4.926
- C-H: CC(=O)Nc1c[c]c(CN)c(C(N)=O)c1 + hydrogen atom, [H]; 4.866
- C-H: CC(=O)Nc1ccc([CH]N)c(C(N)=O)c1 + hydrogen atom, [H]; 3.607
- N-H: CC(=O)Nc1ccc(C[NH])c(C(N)=O)c1 + hydrogen atom, [H]; 4.412
- N-H: CC(=O)Nc1ccc(CN)c(C([NH])=O)c1 + hydrogen atom, [H]; 4.954
- C-H: CC(=O)Nc1[c]c(C(N)=O)c(CN)cc1 + hydrogen atom, [H]; 4.867

**CC(=O)Nc1ccc(NC(=O)NC2NC2O)c(P(C)C)c1**

- C-C: methyl radical, [CH3] + CP(C)c1cc(N[C]=O)ccc1NC(=O)NC1NC1O; 3.828
- C-N: acetyl radical, C[C]=O + CP(C)c1cc([NH])ccc1NC(=O)NC1NC1O; 3.545
- C-N: CC([NH])=O + CP(C)c1c[c]ccc1NC(=O)NC1NC1O; 4.815
- C-N: CC(=O)Nc1cc[c]c(P(C)C)c1 + [NH]C(=O)NC1NC1O; 4.706
- C-N: CC(=O)Nc1ccc([NH])c(P(C)C)c1 + O=[C]NC1NC1O; 3.593
- C-N: CC(=O)Nc1ccc(N[C]=O)c(P(C)C)c1 + [NH]C1NC1O; 3.849
- C-N: CC(=O)Nc1ccc(NC([NH])=O)c(P(C)C)c1 + OC1[CH]N1; 4.261
- C-O: CC(=O)Nc1ccc(NC(=O)NC2[CH]N2)c(P(C)C)c1 + hydroxyl radical, [OH]; 4.534
- C-P: CC(=O)Nc1c[c]c(NC(=O)NC2NC2O)cc1 + C[P]C; 3.862
- C-P: C[P]c1cc(NC(C)=O)ccc1NC(=O)NC1NC1O + methyl radical, [CH3]; 3.125
- C-H: [CH2]C(=O)Nc1ccc(NC(=O)NC2NC2O)c(P(C)C)c1 + hydrogen atom, [H]; 4.282
- N-H: CC(=O)[N]c1ccc(NC(=O)NC2NC2O)c(P(C)C)c1 + hydrogen atom, [H]; 4.070
- C-H: CC(=O)Nc1[c]cc(NC(=O)NC2NC2O)c(P(C)C)c1 + hydrogen atom, [H]; 4.889
- C-H: CC(=O)Nc1c[c]c(NC(=O)NC2NC2O)c(P(C)C)c1 + hydrogen atom, [H]; 4.946
- N-H: CC(=O)Nc1ccc([N]C(=O)NC2NC2O)c(P(C)C)c1 + hydrogen atom, [H]; 3.966
- N-H: CC(=O)Nc1ccc(NC(=O)[N]C2NC2O)c(P(C)C)c1 + hydrogen atom, [H]; 4.161
- C-H: CC(=O)Nc1ccc(NC(=O)N[C]2NC2O)c(P(C)C)c1 + hydrogen atom, [H]; 4.359
- N-H: CC(=O)Nc1ccc(NC(=O)NC2[N]C2O)c(P(C)C)c1 + hydrogen atom, [H]; 4.361
- C-H: CC(=O)Nc1ccc(NC(=O)NC2N[C]2O)c(P(C)C)c1 + hydrogen atom, [H]; 4.382
- C-H: [CH2]P(C)c1cc(NC(C)=O)ccc1NC(=O)NC1NC1O + hydrogen atom, [H]; 4.270
- C-H: CC(=O)Nc1[c]c(P(C)C)c(NC(=O)NC2NC2O)cc1 + hydrogen atom, [H]; 4.810